# Reaction thermochemistry (calculated, gas phase, 298.15 K, ±0.5 to 1.1 kcal/mol)

{"reaction": "CSc1cccc([N+](=O)[O-])n1 + hydrogen peroxide (OO) → CS(=O)c1cccc([N+](=O)[O-])n1 + water (O)", "type": "oxidation of the sulfur atom with hydrogen peroxide", "delta_h_kcal_per_mol": -47.2, "delta_g_kcal_per_mol": -45.6, "log10_k": 33.5}
{"reaction": "CSc1cccc([N+](=O)[O-])n1 + nitric acid (O[N+](=O)[O-]) → CSc1cc([N+](=O)[O-])cc([N+](=O)[O-])n1 + water (O)", "type": "nitration of the aromatic ring with nitric acid", "delta_h_kcal_per_mol": -25.3, "delta_g_kcal_per_mol": -23.9, "log10_k": 17.5}
{"reaction": "CSc1cccc([N+](=O)[O-])n1 + nitric acid (O[N+](=O)[O-]) → CSc1nc([N+](=O)[O-])ccc1[N+](=O)[O-] + water (O)", "type": "nitration of the aromatic ring with nitric acid", "delta_h_kcal_per_mol": -23.9, "delta_g_kcal_per_mol": -21.9, "log10_k": 16.1}
{"reaction": "CSc1cccc([N+](=O)[O-])n1 + chlorine (ClCl) → CSc1ccc(Cl)c([N+](=O)[O-])n1 + hydrogen chloride (Cl)", "type": "chlorination of the aromatic ring", "delta_h_kcal_per_mol": -22.5, "delta_g_kcal_per_mol": -22.2, "log10_k": 16.3}
{"reaction": "CN(C)CC(=O)Nc1cccc(C(N)=O)c1 + chlorine (ClCl) → CN(C)C(Cl)C(=O)Nc1cccc(C(N)=O)c1 + hydrogen chloride (Cl)", "type": "chlorination of a saturated carbon", "delta_h_kcal_per_mol": -29.5, "delta_g_kcal_per_mol": -29.0, "log10_k": 21.3}
{"reaction": "CN(C)CC(=O)Nc1cccc(C(N)=O)c1 + nitric acid (O[N+](=O)[O-]) → CN(C)CC(=O)Nc1cccc(C(N)=O)c1[N+](=O)[O-] + water (O)", "type": "nitration of the aromatic ring with nitric acid", "delta_h_kcal_per_mol": -23.8, "delta_g_kcal_per_mol": -21.8, "log10_k": 16.0}
{"reaction": "CN(C)CC(=O)Nc1cccc(C(N)=O)c1 + chlorine (ClCl) → CN(CCl)CC(=O)Nc1cccc(C(N)=O)c1 + hydrogen chloride (Cl)", "type": "chlorination of a saturated carbon", "delta_h_kcal_per_mol": -30.6, "delta_g_kcal_per_mol": -29.8, "log10_k": 21.8}
{"reaction": "CN(C)CC(=O)Nc1cccc(C(N)=O)c1 + methane (C) → Cc1cccc(NC(=O)CN(C)C)c1 + formamide (NC=O)", "type": "exchange of groups with methane", "delta_h_kcal_per_mol": 9.0, "delta_g_kcal_per_mol": 5.8, "log10_k": -4.2}
{"reaction": "Cc1cscc1Cl + nitric acid (O[N+](=O)[O-]) → Cc1c(Cl)csc1[N+](=O)[O-] + water (O)", "type": "nitration of the aromatic ring with nitric acid", "delta_h_kcal_per_mol": -25.4, "delta_g_kcal_per_mol": -24.0, "log10_k": 17.6}
{"reaction": "Cc1cscc1Cl + nitric acid (O[N+](=O)[O-]) → Cc1csc([N+](=O)[O-])c1Cl + water (O)", "type": "nitration of the aromatic ring with nitric acid", "delta_h_kcal_per_mol": -22.7, "delta_g_kcal_per_mol": -21.3, "log10_k": 15.6}
{"reaction": "Cc1cscc1Cl + chlorine (ClCl) → Cc1c(Cl)csc1Cl + hydrogen chloride (Cl)", "type": "chlorination of the aromatic ring", "delta_h_kcal_per_mol": -25.7, "delta_g_kcal_per_mol": -25.5, "log10_k": 18.7}
{"reaction": "Cc1cscc1Cl + chlorine (ClCl) → ClCc1cscc1Cl + hydrogen chloride (Cl)", "type": "chlorination of a saturated carbon", "delta_h_kcal_per_mol": -26.0, "delta_g_kcal_per_mol": -25.4, "log10_k": 18.6}
{"reaction": "C#CCNC(=O)NCC(=O)O + water (O) → aminomethylacetylene (C#CCN) + O=C(O)CNC(=O)O", "type": "hydrolysis of the C(=O)-N bond", "delta_h_kcal_per_mol": 2.4, "delta_g_kcal_per_mol": 1.0, "log10_k": -0.7}
{"reaction": "C#CCNC(=O)NCC(=O)O + methylamine (CN) → C#CCNC(=O)NCC(=O)NC + water (O)", "type": "condensation of the acid with methylamine", "delta_h_kcal_per_mol": -8.3, "delta_g_kcal_per_mol": -7.2, "log10_k": 5.3}
{"reaction": "C#CCNC(=O)NCC(=O)O + water (O) → C#CCNC(=O)O + glycine (NCC(=O)O)", "type": "hydrolysis of the C(=O)-N bond", "delta_h_kcal_per_mol": 3.3, "delta_g_kcal_per_mol": 1.2, "log10_k": -0.9}
{"reaction": "C#CCNC(=O)NCC(=O)O + chlorine (ClCl) → C#CCNC(=O)NC(Cl)C(=O)O + hydrogen chloride (Cl)", "type": "chlorination of a saturated carbon", "delta_h_kcal_per_mol": -27.3, "delta_g_kcal_per_mol": -27.1, "log10_k": 19.8}
{"reaction": "C=CC1CC1COC + hydrogen ([H][H]) → C=CC(C)CCOC", "type": "opening of the three-membered ring with hydrogen", "delta_h_kcal_per_mol": -36.3, "delta_g_kcal_per_mol": -28.2, "log10_k": 20.7}
{"reaction": "C=CC1CC1COC + bromine (BrBr) → COCC1CC1C(Br)CBr", "type": "addition of bromine to the C=C bond", "delta_h_kcal_per_mol": -29.8, "delta_g_kcal_per_mol": -18.0, "log10_k": 13.2}
{"reaction": "C=CC1CC1COC + methane (C) → C=CC1CC1C + dimethyl ether (COC)", "type": "exchange of groups with methane", "delta_h_kcal_per_mol": 5.5, "delta_g_kcal_per_mol": 4.2, "log10_k": -3.1}
{"reaction": "C=CC1CC1COC + hydrogen chloride (Cl) → COCC1CC1CCCl", "type": "addition of hydrogen chloride to the C=C bond", "delta_h_kcal_per_mol": -15.5, "delta_g_kcal_per_mol": -4.9, "log10_k": 3.6}
{"reaction": "CC(C)(C)c1ccc(C(=O)O)o1 + chlorine (ClCl) → CC(C)(C)c1cc(Cl)c(C(=O)O)o1 + hydrogen chloride (Cl)", "type": "chlorination of the aromatic ring", "delta_h_kcal_per_mol": -24.8, "delta_g_kcal_per_mol": -24.3, "log10_k": 17.8}
{"reaction": "CC(C)(C)c1ccc(C(=O)O)o1 + nitric acid (O[N+](=O)[O-]) → CC(C)(C)c1oc(C(=O)O)cc1[N+](=O)[O-] + water (O)", "type": "nitration of the aromatic ring with nitric acid", "delta_h_kcal_per_mol": -23.7, "delta_g_kcal_per_mol": -21.9, "log10_k": 16.0}
{"reaction": "CC(C)(C)c1ccc(C(=O)O)o1 + chlorine (ClCl) → CC(C)(CCl)c1ccc(C(=O)O)o1 + hydrogen chloride (Cl)", "type": "chlorination of a saturated carbon", "delta_h_kcal_per_mol": -28.2, "delta_g_kcal_per_mol": -27.5, "log10_k": 20.1}
{"reaction": "CC(C)(C)c1ccc(C(=O)O)o1 + methanol (CO) → COC(=O)c1ccc(C(C)(C)C)o1 + water (O)", "type": "esterification with methanol", "delta_h_kcal_per_mol": -4.8, "delta_g_kcal_per_mol": -3.6, "log10_k": 2.7}
{"reaction": "O=C(CCO)c1cccc(Cc2ccccc2)c1 + nitric acid (O[N+](=O)[O-]) → O=C(CCO)c1cccc(Cc2ccc([N+](=O)[O-])cc2)c1 + water (O)", "type": "nitration of the aromatic ring with nitric acid", "delta_h_kcal_per_mol": -30.4, "delta_g_kcal_per_mol": -28.6, "log10_k": 21.0}
{"reaction": "O=C(CCO)c1cccc(Cc2ccccc2)c1 + chlorine (ClCl) → O=C(CCO)c1cccc(C(Cl)c2ccccc2)c1 + hydrogen chloride (Cl)", "type": "chlorination of a saturated carbon", "delta_h_kcal_per_mol": -27.8, "delta_g_kcal_per_mol": -27.0, "log10_k": 19.8}
{"reaction": "O=C(CCO)c1cccc(Cc2ccccc2)c1 + hydrogen ([H][H]) → OCCC(O)c1cccc(Cc2ccccc2)c1", "type": "hydrogenation of the C=O bond", "delta_h_kcal_per_mol": -10.9, "delta_g_kcal_per_mol": -2.0, "log10_k": 1.5}
{"reaction": "O=C(CCO)c1cccc(Cc2ccccc2)c1 + chlorine (ClCl) → O=C(CCO)c1ccc(Cl)c(Cc2ccccc2)c1 + hydrogen chloride (Cl)", "type": "chlorination of the aromatic ring", "delta_h_kcal_per_mol": -30.3, "delta_g_kcal_per_mol": -29.6, "log10_k": 21.7}